Computed geometry and vibrations (gas phase, Å, at the energy minimum)

C1CC[C@@H]2CCC[C@H]2C1, C9H16

25
C1CC[C@@H]2CCC[C@H]2C1 C9H16
H -2.753 -0.939 -1.680
H 0.049 2.216 -0.110
H -2.115 -1.973 0.366
H 1.371 1.937 -1.236
H -1.448 -1.862 -2.388
H 0.972 -0.519 -1.064
C 0.181 0.186 -0.773
C 0.388 -0.690 1.573
H -0.141 -1.118 2.426
H -1.536 1.058 -1.720
C 1.076 0.617 1.973
H 1.793 0.437 2.776
C 1.778 1.282 0.788
H 2.603 0.643 0.460
H 0.323 1.303 2.372
C -1.681 -1.120 -1.627
H 1.142 -1.421 1.262
H -1.311 0.295 0.736
H -0.472 0.255 -2.866
C -0.887 0.190 -1.861
C -0.554 -0.433 0.412
C 0.830 1.503 -0.392
H -0.564 -2.455 -0.307
H 2.221 2.229 1.101
C -1.266 -1.623 -0.221

Vibrational wavenumbers, cm⁻¹: 70, 159, 188, 317, 322, 331, 423, 469, 492, 576, 624, 767, 790, 840, 856, 876, 914, 923, 926, 953, 988, 1023, 1046, 1069, 1078, 1105, 1124, 1135, 1150, 1212, 1217, 1226, 1262, 1274, 1293, 1295, 1321, 1325, 1326, 1346, 1348, 1375, 1377, 1386, 1405, 1408, 1487, 1491, 1493, 1493, 1501, 1506, 1521, 2969, 2982, 3012, 3012, 3017, 3022, 3036, 3037, 3063, 3066, 3066, 3073, 3078, 3085, 3094, 3112
Zero-point energy: 147.5 kcal/mol
Entropy at 298.15 K (vibrations below 60 cm^-1 counted as 60): 361.5 J/(mol K)
Rotational constants (GHz): 2.982, 1.351, 1.004

C1CC[C@H]2CCC[C@H]2C1, C9H16

25
C1CC[C@H]2CCC[C@H]2C1 C9H16
H -1.256 -1.188 -0.339
C -1.322 -0.523 0.529
H 0.857 -2.565 -0.717
H -3.035 0.544 -0.247
H 1.809 0.917 0.603
C 0.909 0.582 0.077
H -1.901 -1.057 1.285
C 1.341 -0.451 -0.976
C 0.908 -1.522 1.202
H -2.137 1.414 0.986
C 0.080 -0.245 1.069
H 2.280 -0.165 -1.449
H -0.015 0.279 2.025
H -1.179 0.862 -1.855
H 2.471 -2.160 -0.186
C -2.028 0.763 0.113
H 0.330 -2.357 1.600
H 0.108 2.554 0.330
C 0.182 1.808 -0.468
H 0.596 -0.518 -1.769
C -1.226 1.490 -0.961
C 1.446 -1.795 -0.219
H -1.730 2.412 -1.255
H 1.739 -1.345 1.887
H 0.771 2.264 -1.267

Vibrational wavenumbers, cm⁻¹: 83, 165, 190, 297, 317, 355, 408, 470, 583, 598, 674, 782, 788, 819, 849, 868, 907, 911, 926, 941, 992, 1023, 1042, 1058, 1065, 1079, 1106, 1115, 1164, 1186, 1223, 1230, 1254, 1277, 1290, 1297, 1310, 1328, 1338, 1347, 1361, 1374, 1378, 1389, 1403, 1407, 1488, 1490, 1493, 1495, 1501, 1510, 1524, 3008, 3013, 3017, 3022, 3027, 3031, 3045, 3053, 3062, 3065, 3067, 3072, 3078, 3083, 3094, 3113
Zero-point energy: 147.7 kcal/mol
Entropy at 298.15 K (vibrations below 60 cm^-1 counted as 60): 364.1 J/(mol K)
Rotational constants (GHz): 2.735, 1.468, 1.186

O=C(O)c1ccc(-c2ccc(F)cc2)o1, C11H7FO3

22
O=C(O)c1ccc(-c2ccc(F)cc2)o1 C11H7FO3
C -0.913 2.479 2.672
O 2.014 -3.273 -2.903
C 0.278 1.776 2.637
O 0.937 -0.895 -0.489
C -0.469 0.708 0.599
C 0.943 -1.699 -1.584
F -1.129 3.340 3.677
C -0.984 -0.591 -1.584
C 0.496 0.887 1.594
C -1.891 2.325 1.704
H -0.464 -2.072 -3.196
O 3.088 -2.560 -1.057
C 2.128 -2.528 -1.782
C -0.240 -0.223 -0.496
H 1.419 0.328 1.547
C -0.212 -1.551 -2.290
H -1.960 -0.223 -1.845
H -2.806 2.894 1.771
H 2.828 -3.787 -2.959
H -2.416 1.305 -0.096
C -1.661 1.434 0.667
H 1.013 1.928 3.413

Vibrational wavenumbers, cm⁻¹: 26, 54, 80, 90, 145, 194, 237, 269, 374, 376, 417, 426, 467, 519, 542, 547, 619, 626, 642, 681, 705, 731, 775, 810, 829, 832, 858, 891, 939, 961, 973, 983, 1033, 1043, 1086, 1116, 1143, 1180, 1229, 1270, 1278, 1310, 1315, 1329, 1386, 1412, 1455, 1527, 1579, 1622, 1644, 1663, 1809, 3195, 3209, 3221, 3222, 3264, 3279, 3784
Zero-point energy: 99.0 kcal/mol
Entropy at 298.15 K (vibrations below 60 cm^-1 counted as 60): 458.7 J/(mol K)
Rotational constants (GHz): 1.983, 0.260, 0.230

C[C@@H](CBr)c1ccccc1, C9H11Br

21
C[C@@H](CBr)c1ccccc1 C9H11Br
C 0.184 0.177 -0.146
H 1.393 -2.286 0.175
C -0.258 -1.176 -0.660
H 1.289 3.672 1.137
H -0.016 -3.281 -0.218
H -0.672 -0.068 1.814
C -0.124 0.591 1.152
H 0.108 -1.277 -1.684
H 0.021 2.147 2.618
H -2.223 -1.214 0.277
C 0.305 -2.319 0.177
H -2.167 -0.342 -1.270
C -1.780 -1.191 -0.715
C 0.983 2.699 0.780
H 1.142 0.739 -1.978
C 1.297 2.297 -0.512
C 0.897 1.046 -0.970
H 1.853 2.955 -1.165
Br -2.466 -2.767 -1.637
H -0.033 -2.246 1.211
C 0.269 1.842 1.612

Vibrational wavenumbers, cm⁻¹: 39, 76, 85, 188, 211, 232, 271, 318, 410, 462, 524, 569, 628, 680, 713, 774, 792, 852, 860, 920, 930, 989, 1007, 1017, 1033, 1050, 1064, 1101, 1143, 1174, 1199, 1202, 1240, 1254, 1308, 1345, 1368, 1380, 1414, 1478, 1488, 1503, 1508, 1533, 1632, 1653, 3042, 3053, 3094, 3119, 3132, 3164, 3172, 3174, 3188, 3196, 3208
Zero-point energy: 110.3 kcal/mol
Entropy at 298.15 K (vibrations below 60 cm^-1 counted as 60): 418.7 J/(mol K)
Rotational constants (GHz): 2.743, 0.365, 0.359

CC/C=C/C=C/CCO, C8H14O

23
CC/C=C/C=C/CCO C8H14O
C -1.771 0.544 -0.416
H -0.039 -1.456 -0.968
H -3.709 1.423 -0.234
C -0.772 0.100 0.361
O -1.024 3.389 -0.688
C -2.337 2.915 -0.922
C 3.497 -2.090 0.443
H -3.005 3.737 -0.673
H -0.433 2.632 -0.739
H 1.924 -3.357 1.170
H 1.774 -2.956 -0.532
H 3.777 -1.687 1.416
H -1.923 0.078 -1.387
C 1.103 -1.437 0.791
H 3.655 -1.308 -0.299
H 1.251 -0.958 1.756
H -2.543 1.955 0.983
C 0.119 -0.989 -0.001
C 2.041 -2.548 0.444
H -2.478 2.674 -1.981
H 4.169 -2.917 0.216
H -0.614 0.562 1.331
C -2.662 1.692 -0.069

Vibrational wavenumbers, cm⁻¹: 36, 67, 81, 110, 148, 187, 223, 272, 307, 340, 370, 400, 476, 523, 531, 778, 808, 862, 883, 914, 928, 965, 1002, 1020, 1037, 1093, 1096, 1118, 1136, 1185, 1212, 1226, 1264, 1298, 1321, 1331, 1338, 1356, 1379, 1391, 1414, 1431, 1480, 1490, 1506, 1513, 1521, 1675, 1716, 3004, 3027, 3035, 3038, 3074, 3091, 3106, 3115, 3121, 3126, 3129, 3135, 3143, 3799
Zero-point energy: 128.2 kcal/mol
Entropy at 298.15 K (vibrations below 60 cm^-1 counted as 60): 433.2 J/(mol K)
Rotational constants (GHz): 4.126, 0.497, 0.461

CC/C=C\C=C/CCO, C8H14O

23
CC/C=C\C=C/CCO C8H14O
C -3.414 0.828 0.865
H -4.102 0.191 0.310
H -3.994 1.404 1.585
H 0.039 -1.490 -0.518
C 1.933 0.267 0.369
C 0.635 0.194 0.718
C -0.319 -0.788 0.224
C -1.608 -0.879 0.593
C 2.719 0.050 -1.986
H -2.823 -0.650 2.309
O 1.438 0.242 -2.555
H -2.959 1.520 0.158
H 3.660 -0.802 -0.264
H 3.263 -0.588 -2.680
H 0.904 0.715 -1.910
C 2.643 -0.613 -0.613
H -1.660 0.640 2.107
H 2.146 -1.576 -0.717
H -2.206 -1.652 0.120
H 0.269 0.927 1.426
C -2.344 -0.010 1.564
H 2.522 1.068 0.803
H 3.256 1.002 -1.910

Vibrational wavenumbers, cm⁻¹: 28, 40, 58, 122, 167, 223, 228, 275, 290, 371, 402, 463, 516, 572, 640, 752, 800, 815, 855, 878, 907, 986, 998, 1014, 1024, 1045, 1091, 1096, 1112, 1171, 1207, 1235, 1270, 1285, 1306, 1340, 1348, 1381, 1398, 1413, 1427, 1478, 1492, 1497, 1506, 1515, 1519, 1646, 1700, 3006, 3038, 3039, 3048, 3093, 3102, 3109, 3118, 3121, 3143, 3148, 3176, 3186, 3800
Zero-point energy: 128.7 kcal/mol
Entropy at 298.15 K (vibrations below 60 cm^-1 counted as 60): 429.0 J/(mol K)
Rotational constants (GHz): 3.317, 0.656, 0.608